Vibrations (calculated, gas phase, harmonic)

CC(=O)OCC(=O)O/N=C\c1ccc(C#N)cc1, C12H10N2O4:

Harmonic vibrations (cm^-1): 15, 24, 48, 52, 77, 91, 94, 101, 142, 145, 168, 220, 268, 313, 326, 381, 394, 406, 442, 524, 532, 538, 546, 579, 590, 605, 648, 672, 698, 741, 805, 834, 847, 859, 862, 904, 936, 984, 986, 1003, 1010, 1040, 1055, 1072, 1124, 1140, 1195, 1199, 1219, 1231, 1274, 1305, 1316, 1342, 1381, 1404, 1418, 1441, 1455, 1481, 1487, 1543, 1601, 1657, 1679, 1814, 1859, 2282, 3068, 3108, 3145, 3164, 3168, 3184, 3187, 3210, 3215, 3267
Zero-point energy: 5.588 eV
Entropy at 298.15 K (vibrations below 60 cm^-1 counted as 60): 559.9 J/(mol K)
Rotational constants (GHz): 1.453, 0.138, 0.130

CC(=O)OCC(=O)O/N=C/c1ccncc1, C10H10N2O4:

Harmonic vibrations (cm^-1): 20, 36, 51, 60, 76, 94, 106, 128, 184, 196, 278, 312, 318, 328, 377, 380, 465, 533, 540, 562, 598, 604, 663, 676, 724, 751, 829, 853, 861, 886, 912, 973, 990, 1006, 1008, 1008, 1010, 1055, 1072, 1088, 1105, 1124, 1193, 1232, 1246, 1263, 1273, 1305, 1360, 1382, 1403, 1417, 1442, 1456, 1481, 1487, 1532, 1600, 1646, 1674, 1815, 1859, 3068, 3103, 3139, 3144, 3164, 3178, 3183, 3185, 3197, 3216
Zero-point energy: 5.299 eV
Entropy at 298.15 K (vibrations below 60 cm^-1 counted as 60): 525.4 J/(mol K)
Rotational constants (GHz): 1.537, 0.188, 0.175

CC(=O)O/N=C\C(C)(C)C, C7H13NO2:

Harmonic vibrations (cm^-1): 43, 54, 116, 138, 188, 214, 243, 244, 257, 283, 293, 376, 386, 415, 502, 553, 571, 591, 684, 766, 876, 902, 941, 956, 959, 971, 972, 1033, 1060, 1068, 1070, 1238, 1250, 1274, 1292, 1364, 1401, 1403, 1408, 1432, 1471, 1482, 1485, 1495, 1499, 1508, 1514, 1530, 1687, 1834, 3029, 3036, 3039, 3075, 3104, 3107, 3107, 3117, 3144, 3150, 3152, 3152, 3183
Zero-point energy: 5.312 eV
Entropy at 298.15 K (vibrations below 60 cm^-1 counted as 60): 440.3 J/(mol K)
Rotational constants (GHz): 2.830, 0.709, 0.650

CC(=O)O/N=C/C(F)(F)F, C4H4F3NO2:

Harmonic vibrations (cm^-1): 32, 71, 103, 123, 187, 228, 261, 300, 421, 433, 516, 564, 569, 590, 620, 708, 828, 925, 940, 1003, 1040, 1068, 1195, 1206, 1230, 1313, 1396, 1413, 1472, 1484, 1700, 1859, 3076, 3153, 3173, 3187
Zero-point energy: 2.380 eV
Entropy at 298.15 K (vibrations below 60 cm^-1 counted as 60): 413.7 J/(mol K)
Rotational constants (GHz): 3.493, 0.565, 0.533